## Bonds broken and formed, calculated (gas phase, 298.15 K, bond dissociation enthalpies in kJ/mol, from a machine-learned potential, ±2 kJ/mol)

CSCC(N)CC(=O)O + OO (hydrogen peroxide) -> CSCC(O)CC(=O)O + NO (hydroxylamine); broken C-N in CSCC(N)CC(=O)O 363.8, O-O in OO (hydrogen peroxide) 209.5; formed C-O in CSCC(O)CC(=O)O 403.5, N-O in NO (hydroxylamine) 265.9; ΔH 573.3 - 669.4 = -96.1 kJ/mol

CSCC(N)CCl + Br (hydrogen bromide) -> CSCC(N)C(Cl)Br + [H][H] (hydrogen); broken C-H in CSCC(N)CCl 410.2, Br-H in Br (hydrogen bromide) 364.7; formed C-Br in CSCC(N)C(Cl)Br 277.0, H-H in [H][H] (hydrogen) 435.4; ΔH 774.9 - 712.4 = 62.5 kJ/mol

CSCC(N)CF + ClCl (chlorine) -> CSC(Cl)C(N)CF + Cl (hydrogen chloride); broken C-H in CSCC(N)CF 389.8, Cl-Cl in ClCl (chlorine) 242.0; formed C-Cl in CSC(Cl)C(N)CF 321.6, H-Cl in Cl (hydrogen chloride) 431.1; ΔH 631.8 - 752.7 = -120.9 kJ/mol

CSCC(N)CN + Cl (hydrogen chloride) -> NCC(N)CCl + CS (methanethiol); broken C-S in CSCC(N)CN 308.5, Cl-H in Cl (hydrogen chloride) 431.1; formed C-Cl in NCC(N)CCl 358.5, S-H in CS (methanethiol) 360.3; ΔH 739.6 - 718.8 = 20.8 kJ/mol